Conformers, calculated (gas phase, atoms numbered as in the SMILES, hydrogens last, from a machine-learned potential, ±0.004 eV):

CO[C@@H]1C[C@@H]2SCC[C@H]2N[C@@H]1C[C@@H]1CCCCOO1:

conformer  shape                                                                                                                                                                           energy above the lowest (eV)
1          C1-O2-C3-C4 -168°; N10-C11-C12-C13 51°; C11-C12-C13-C14 174°; O2 on C3 equatorial; S6 on C5 equatorial; C8 on C9 equatorial; C12 on C11 axial                                   0.000
2          C1-O2-C3-C4 -168°; N10-C11-C12-C13 69°; C11-C12-C13-C14 64°; O2 on C3 equatorial; S6 on C5 equatorial; C8 on C9 equatorial; C12 on C11 axial; hydrogen bond N10-H···O19 2.18 Å  0.059
3          C1-O2-C3-C4 -140°; N10-C11-C12-C13 167°; C11-C12-C13-C14 -53°; O2 on C3 equatorial; S6 on C5 equatorial; C8 on C9 equatorial; C12 on C11 axial                                  0.139
4          C1-O2-C3-C4 -84°; N10-C11-C12-C13 151°; C11-C12-C13-C14 -178°                                                                                                                   0.146
5          C1-O2-C3-C4 -172°; N10-C11-C12-C13 74°; C11-C12-C13-C14 -175°; O2 on C3 equatorial; S6 on C5 equatorial; C8 on C9 equatorial; C12 on C11 axial                                  0.169

CO[C@@H]1C[C@@H]2SCC[C@H]2N[C@H]1C[C@@H]1CCCCOO1:

conformer  shape                                                                                                                                                                                  energy above the lowest (eV)
1          C1-O2-C3-C4 -76°; N10-C11-C12-C13 -56°; C11-C12-C13-C14 -59°; O2 on C3 equatorial; S6 on C5 equatorial; C8 on C9 equatorial; C12 on C11 equatorial                                     0.000
2          C1-O2-C3-C4 -71°; N10-C11-C12-C13 -43°; C11-C12-C13-C14 -153°; O2 on C3 equatorial; S6 on C5 equatorial; C8 on C9 equatorial; C12 on C11 equatorial                                    0.056
3          C1-O2-C3-C4 -68°; N10-C11-C12-C13 -146°; C11-C12-C13-C14 -173°; O2 on C3 equatorial; S6 on C5 equatorial; C8 on C9 equatorial; C12 on C11 equatorial                                   0.062
4          C1-O2-C3-C4 66°; N10-C11-C12-C13 -57°; C11-C12-C13-C14 -57°; O2 on C3 equatorial; S6 on C5 equatorial; C8 on C9 equatorial; C12 on C11 equatorial                                      0.086
5          C1-O2-C3-C4 -75°; N10-C11-C12-C13 -81°; C11-C12-C13-C14 -179°; O2 on C3 equatorial; S6 on C5 equatorial; C8 on C9 equatorial; C12 on C11 equatorial; hydrogen bond N10-H···O19 2.17 Å  0.122

CO[C@@H]1CC[C@@H](C#CCl)NC1:

conformer  shape                                                        energy above the lowest (eV)
1          C1-O2-C3-C4 -162°; O2 on C3 equatorial; C7 on C6 equatorial  0.000
2          C1-O2-C3-C4 68°; O2 on C3 equatorial; C7 on C6 equatorial    0.119
3          C1-O2-C3-C4 -64°                                             0.223
4          C1-O2-C3-C4 -160°                                            0.223
5          C1-O2-C3-C4 -80°                                             0.237

CO[C@@H]1CC[C@@](C#Cc2cncnc2)(OC2CC2)CS1:

conformer  shape                                                                                                                   energy above the lowest (eV)
1          C1-O2-C3-C4 -169°; C5-C6-O15-C16 -64°; C6-O15-C16-C17 165°; O2 on C3 equatorial; C7 on C6 axial; O15 on C6 equatorial   0.000
2          C1-O2-C3-C4 -168°; C5-C6-O15-C16 -66°; C6-O15-C16-C17 164°; O2 on C3 equatorial; C7 on C6 axial; O15 on C6 equatorial   0.000
3          C1-O2-C3-C4 -168°; C5-C6-O15-C16 -170°; C6-O15-C16-C17 162°; O2 on C3 equatorial; C7 on C6 axial; O15 on C6 equatorial  0.005
4          C1-O2-C3-C4 -168°; C5-C6-O15-C16 -179°; C6-O15-C16-C17 -97°                                                             0.041
5          C1-O2-C3-C4 -168°; C5-C6-O15-C16 -165°; C6-O15-C16-C17 164°                                                             0.078

CO[C@@H]1CC[C@](C#Cc2cncnc2)(OC2CC2)CS1:

conformer  shape                                                                                                                energy above the lowest (eV)
1          C1-O2-C3-C4 -169°; C5-C6-O15-C16 60°; C6-O15-C16-C17 89°; O2 on C3 equatorial; C7 on C6 equatorial; O15 on C6 axial  0.000
2          C1-O2-C3-C4 53°; C5-C6-O15-C16 174°; C6-O15-C16-C17 93°; O2 on C3 equatorial; C7 on C6 equatorial; O15 on C6 axial   0.003
3          C1-O2-C3-C4 -168°; C5-C6-O15-C16 77°; C6-O15-C16-C17 94°                                                             0.004
4          C1-O2-C3-C4 -86°; C5-C6-O15-C16 174°; C6-O15-C16-C17 93°; O2 on C3 equatorial; C7 on C6 equatorial; O15 on C6 axial  0.031
5          C1-O2-C3-C4 -85°; C5-C6-O15-C16 58°; C6-O15-C16-C17 88°; O2 on C3 equatorial; C7 on C6 equatorial; O15 on C6 axial   0.108

CO[C@@H]1CC[C@@](C#N)(C(C)=O)[C@@H](S(N)(=O)=O)C1:

conformer  shape                                                                                                                                                                                         energy above the lowest (eV)
1          C1-O2-C3-C4 -171°; C5-C6-C9-C10 -92°; C6-C12-S13-N14 97°; C12-S13-N14-H30 -57°; O2 on C3 axial; C7 on C6 equatorial; C9 on C6 axial; S13 on C12 equatorial; hydrogen bond N14-H···O11 2.17 Å  0.000
2          C1-O2-C3-C4 -76°; C5-C6-C9-C10 -106°; C6-C12-S13-N14 -88°; C12-S13-N14-H30 96°; O2 on C3 axial; C7 on C6 equatorial; C9 on C6 axial; S13 on C12 equatorial                                    0.012
3          C1-O2-C3-C4 -77°; C5-C6-C9-C10 -31°; C6-C12-S13-N14 -110°; C12-S13-N14-H30 79°; O2 on C3 equatorial; C7 on C6 axial; C9 on C6 equatorial; S13 on C12 axial; hydrogen bond N14-H···O11 2.21 Å  0.045
4          C1-O2-C3-C4 -72°; C5-C6-C9-C10 -90°; C6-C12-S13-N14 102°; C12-S13-N14-H30 140°; O2 on C3 axial; C7 on C6 equatorial; C9 on C6 axial; S13 on C12 equatorial                                    0.050
5          C1-O2-C3-C4 -160°; C5-C6-C9-C10 -157°; C6-C12-S13-N14 -67°; C12-S13-N14-H30 -123°; O2 on C3 equatorial; C7 on C6 axial; C9 on C6 equatorial; S13 on C12 axial                                 0.051